# Conformers (calculated, gas phase, atoms numbered as in the SMILES, hydrogens last, from a machine-learned potential, ±0.1 kcal/mol)

## CCC(=O)SC[S@@](C)=O

| conformer | shape | energy above the lowest (kcal/mol) |
| --- | --- | --- |
| 1 | C1-C2-C3-O4 8°; C2-C3-S5-C6 -177°; C3-S5-C6-S7 -105°; S5-C6-S7-C8 74° | 0.00 |
| 2 | C1-C2-C3-O4 72°; C2-C3-S5-C6 177°; C3-S5-C6-S7 -103°; S5-C6-S7-C8 72° | 0.07 |
| 3 | C1-C2-C3-O4 -5°; C2-C3-S5-C6 -179°; C3-S5-C6-S7 84°; S5-C6-S7-C8 70° | 0.21 |
| 4 | C1-C2-C3-O4 -67°; C2-C3-S5-C6 -175°; C3-S5-C6-S7 85°; S5-C6-S7-C8 71° | 0.38 |
| 5 | C1-C2-C3-O4 82°; C2-C3-S5-C6 163°; C3-S5-C6-S7 -86°; S5-C6-S7-C8 -69° | 0.41 |

## CCC(=O)SC[SiH3]

| conformer | shape | energy above the lowest (kcal/mol) |
| --- | --- | --- |
| 1 | C1-C2-C3-O4 68°; C2-C3-S5-C6 174°; C3-S5-C6-Si7 -82° | 0.00 |
| 2 | C1-C2-C3-O4 -3°; C2-C3-S5-C6 178°; C3-S5-C6-Si7 -82° | 0.09 |
| 3 | C1-C2-C3-O4 34°; C2-C3-S5-C6 -177°; C3-S5-C6-Si7 -157° | 0.43 |
| 4 | C1-C2-C3-O4 -1°; C2-C3-S5-C6 180°; C3-S5-C6-Si7 180° | 0.45 |

## CCC(=O)SC[Si](C)(C)C

| conformer | shape | energy above the lowest (kcal/mol) |
| --- | --- | --- |
| 1 | C1-C2-C3-O4 68°; C2-C3-S5-C6 175°; C3-S5-C6-Si7 -91°; S5-C6-Si7-C8 176° | 0.00 |
| 2 | C1-C2-C3-O4 60°; C2-C3-S5-C6 -179°; C3-S5-C6-Si7 95°; S5-C6-Si7-C8 -179° | 0.16 |
| 3 | C1-C2-C3-O4 -1°; C2-C3-S5-C6 178°; C3-S5-C6-Si7 -92°; S5-C6-Si7-C8 178° | 0.27 |
| 4 | C1-C2-C3-O4 -37°; C2-C3-S5-C6 177°; C3-S5-C6-Si7 157°; S5-C6-Si7-C8 -62° | 0.65 |
| 5 | C1-C2-C3-O4 1°; C2-C3-S5-C6 -180°; C3-S5-C6-Si7 179°; S5-C6-Si7-C8 60° | 0.68 |

## CCC(=O)SCc1ccc(C#N)cc1

| conformer | shape | energy above the lowest (kcal/mol) |
| --- | --- | --- |
| 1 | C1-C2-C3-O4 16°; C2-C3-S5-C6 -175°; C3-S5-C6-C7 86°; S5-C6-C7-C8 -95° | 0.00 |
| 2 | C1-C2-C3-O4 16°; C2-C3-S5-C6 -174°; C3-S5-C6-C7 82°; S5-C6-C7-C8 77° | 0.01 |
| 3 | C1-C2-C3-O4 53°; C2-C3-S5-C6 -178°; C3-S5-C6-C7 88°; S5-C6-C7-C8 84° | 0.10 |
| 4 | C1-C2-C3-O4 0°; C2-C3-S5-C6 -177°; C3-S5-C6-C7 82°; S5-C6-C7-C8 77° | 0.10 |
| 5 | C1-C2-C3-O4 1°; C2-C3-S5-C6 -180°; C3-S5-C6-C7 180°; S5-C6-C7-C8 89° | 1.39 |

## CCC(=O)SCc1ccccc1

| conformer | shape | energy above the lowest (kcal/mol) |
| --- | --- | --- |
| 1 | C1-C2-C3-O4 6°; C2-C3-S5-C6 -176°; C3-S5-C6-C7 83°; S5-C6-C7-C8 76° | 0.00 |
| 2 | C1-C2-C3-O4 -14°; C2-C3-S5-C6 180°; C3-S5-C6-C7 90°; S5-C6-C7-C8 83° | 0.01 |
| 3 | C1-C2-C3-O4 -24°; C2-C3-S5-C6 176°; C3-S5-C6-C7 -177°; S5-C6-C7-C8 86° | 0.78 |
| 4 | C1-C2-C3-O4 46°; C2-C3-S5-C6 -178°; C3-S5-C6-C7 -167°; S5-C6-C7-C8 -93° | 0.85 |
| 5 | C1-C2-C3-O4 60°; C2-C3-S5-C6 178°; C3-S5-C6-C7 -167°; S5-C6-C7-C8 84° | 0.89 |

## CCC(=O)SCc1ccncc1

| conformer | shape | energy above the lowest (kcal/mol) |
| --- | --- | --- |
| 1 | C1-C2-C3-O4 21°; C2-C3-S5-C6 -174°; C3-S5-C6-C7 83°; S5-C6-C7-C8 -102° | 0.00 |
| 2 | C1-C2-C3-O4 -15°; C2-C3-S5-C6 174°; C3-S5-C6-C7 -83°; S5-C6-C7-C8 103° | 0.03 |
| 3 | C1-C2-C3-O4 -74°; C2-C3-S5-C6 -173°; C3-S5-C6-C7 86°; S5-C6-C7-C8 84° | 0.04 |
| 4 | C1-C2-C3-O4 50°; C2-C3-S5-C6 -179°; C3-S5-C6-C7 93°; S5-C6-C7-C8 95° | 0.12 |
| 5 | C1-C2-C3-O4 0°; C2-C3-S5-C6 180°; C3-S5-C6-C7 180°; S5-C6-C7-C8 -89° | 1.22 |